**Conformers, computed (isolated molecules, atoms numbered as in the SMILES, hydrogens last, ±0.1 kcal/mol)**

CO[C@H]1N(C#N)CO[C@]1(S)N(C(=O)CNO)C(=O)OC(F)(F)F

conformer	shape	ΔE (kcal/mol)
1	C1-O2-C3-N4 -47°; O8-C9-S10-H30 177°; O8-C9-N11-C12 -179°; C9-N11-C12-O13 -3°; N11-C12-C14-N15 -72°; hydrogen bond O16-H···N6 2.05 Å	0.00
2	C1-O2-C3-N4 -40°; O8-C9-S10-H30 -62°; O8-C9-N11-C12 -153°; C9-N11-C12-O13 -26°; N11-C12-C14-N15 -41°; hydrogen bond N15-H···O18 2.18 Å	0.77
3	C1-O2-C3-N4 100°; O8-C9-S10-H30 149°; O8-C9-N11-C12 -152°; C9-N11-C12-O13 -23°; N11-C12-C14-N15 -137°	1.63
4	C1-O2-C3-N4 76°; O8-C9-S10-H30 164°; O8-C9-N11-C12 16°; C9-N11-C12-O13 -123°; N11-C12-C14-N15 -175°; hydrogen bond O16-H···O13 2.24 Å	2.23
5	C1-O2-C3-N4 105°; O8-C9-S10-H30 58°; O8-C9-N11-C12 60°; C9-N11-C12-O13 138°; N11-C12-C14-N15 -165°	3.98

CO[C@H]1N(C#N)CO[C@@]1(S)N(C(=O)CNO)C(=O)OC(F)(F)F

conformer	shape	ΔE (kcal/mol)
1	C1-O2-C3-N4 74°; O8-C9-S10-H30 -172°; O8-C9-N11-C12 168°; C9-N11-C12-O13 -2°; N11-C12-C14-N15 -44°	0.00
2	C1-O2-C3-N4 71°; O8-C9-S10-H30 53°; O8-C9-N11-C12 -51°; C9-N11-C12-O13 -8°; N11-C12-C14-N15 179°; hydrogen bond O16-H···O13 2.11 Å	2.33
3	C1-O2-C3-N4 74°; O8-C9-S10-H30 -168°; O8-C9-N11-C12 -24°; C9-N11-C12-O13 -51°; N11-C12-C14-N15 163°	2.49
4	C1-O2-C3-N4 77°; O8-C9-S10-H30 -178°; O8-C9-N11-C12 -60°; C9-N11-C12-O13 -143°; N11-C12-C14-N15 167°	2.64
5	C1-O2-C3-N4 76°; O8-C9-S10-H30 48°; O8-C9-N11-C12 163°; C9-N11-C12-O13 -5°; N11-C12-C14-N15 -92°	4.03

CO[C@H]1N(C(=O)O)N[C@H]2CC[C@@H](C)C[C@]12SC

conformer	shape	ΔE (kcal/mol)
1	C1-O2-C3-N4 71°; C3-N4-C5-O6 30°; N4-C5-O7-H22 9°; C14-C15-S16-C17 -51°; N8 on C9 equatorial; C13 on C12 axial; S16 on C15 axial; C3 on C15 equatorial	0.00
2	C1-O2-C3-N4 71°; C3-N4-C5-O6 30°; N4-C5-O7-H22 8°; C14-C15-S16-C17 -63°	1.05
3	C1-O2-C3-N4 131°; C3-N4-C5-O6 -166°; N4-C5-O7-H22 176°; C14-C15-S16-C17 -51°; N8 on C9 equatorial; C13 on C12 axial; S16 on C15 axial; C3 on C15 equatorial	7.05

CO[C@H]1N(C(=O)O)N[C@H]2CC[C@@H](C)C[C@@]12SC

conformer	shape	ΔE (kcal/mol)
1	C1-O2-C3-N4 73°; C3-N4-C5-O6 28°; N4-C5-O7-H22 4°; C14-C15-S16-C17 177°	0.00
2	C1-O2-C3-N4 69°; C3-N4-C5-O6 -149°; N4-C5-O7-H22 177°; C14-C15-S16-C17 58°; N8 on C9 axial; C13 on C12 equatorial; S16 on C15 axial; C3 on C15 equatorial; hydrogen bond N8-H···O6 2.15 Å	2.08
3	C1-O2-C3-N4 71°; C3-N4-C5-O6 23°; N4-C5-O7-H22 -177°; C14-C15-S16-C17 57°	2.69
4	C1-O2-C3-N4 70°; C3-N4-C5-O6 28°; N4-C5-O7-H22 -177°; C14-C15-S16-C17 65°; N8 on C9 axial; C13 on C12 equatorial; S16 on C15 axial; C3 on C15 equatorial	3.06

CO[C@H]1N[C@H](C(=O)N[C@@H]2CO[C@@H]3CCC[C@@H]23)CC[C@@H]1OC(F)(F)F

conformer	shape	ΔE (kcal/mol)
1	C1-O2-C3-N4 67°; N4-C5-C6-O7 -42°; C5-C6-N8-C9 179°; C6-N8-C9-C10 -68°; C18-C19-O20-C21 134°; O2 on C3 axial; C6 on C5 equatorial; O20 on C19 axial	0.00
2	C1-O2-C3-N4 65°; N4-C5-C6-O7 -157°; C5-C6-N8-C9 -179°; C6-N8-C9-C10 -154°; C18-C19-O20-C21 172°; O2 on C3 axial; C6 on C5 equatorial; O20 on C19 axial	0.33
3	C1-O2-C3-N4 148°; N4-C5-C6-O7 -159°; C5-C6-N8-C9 174°; C6-N8-C9-C10 63°; C18-C19-O20-C21 131°; O2 on C3 axial; C6 on C5 equatorial; O20 on C19 axial	3.43
4	C1-O2-C3-N4 71°; N4-C5-C6-O7 -157°; C5-C6-N8-C9 179°; C6-N8-C9-C10 -166°; C18-C19-O20-C21 102°	3.85
5	C1-O2-C3-N4 71°; N4-C5-C6-O7 -64°; C5-C6-N8-C9 -175°; C6-N8-C9-C10 -70°; C18-C19-O20-C21 166°	5.54

CO[C@H]1N[C@H]([C@H](C)n2cnc([Si](C)(C)C)c2)CCS1

conformer	shape	ΔE (kcal/mol)
1	C1-O2-C3-N4 65°; N4-C5-C6-C7 64°; C5-C6-N8-C9 -95°; N10-C11-Si12-C13 -61°; O2 on C3 axial; C6 on C5 equatorial	0.00
2	C1-O2-C3-N4 65°; N4-C5-C6-C7 65°; C5-C6-N8-C9 87°; N10-C11-Si12-C13 64°; O2 on C3 axial; C6 on C5 equatorial	0.41
3	C1-O2-C3-N4 63°; N4-C5-C6-C7 -174°; C5-C6-N8-C9 78°; N10-C11-Si12-C13 -59°; O2 on C3 axial; C6 on C5 equatorial	1.74
4	C1-O2-C3-N4 65°; N4-C5-C6-C7 -66°; C5-C6-N8-C9 -82°; N10-C11-Si12-C13 60°; O2 on C3 axial; C6 on C5 equatorial	1.96
5	C1-O2-C3-N4 173°; N4-C5-C6-C7 177°; C5-C6-N8-C9 -122°; N10-C11-Si12-C13 -61°	2.78